Geometry (calculated, gas phase, Å, at the energy minimum)

CSc1oc(N)cc1C1CC1, C8H11NOS:

22
CSc1oc(N)cc1C1CC1 C8H11NOS
H -2.5453 -0.8474 0.5986
H -3.0344 -2.0459 -0.6929
H 1.6713 3.7074 -1.2081
H 1.8765 0.6506 2.6792
C -0.9745 -1.2408 -0.9118
C 0.3873 0.7447 -1.7883
C -2.2373 -1.5611 -0.1503
H 0.3936 0.4763 -2.8304
H -0.9230 -3.3542 -0.2287
H 0.8785 -0.2055 3.8711
C 1.0764 -0.0721 2.8095
S -0.4572 0.5487 2.0713
H -0.9584 -1.5807 -1.9377
O 0.7631 1.8639 0.1046
H 1.6685 2.9820 -2.7043
C 0.0132 0.7312 0.4230
C -0.2341 0.0203 -0.7161
C 0.9713 1.8336 -1.2215
N 1.7792 2.8422 -1.7140
H -0.4805 -2.1312 1.0557
C -0.9873 -2.3367 0.1254
H 1.3531 -1.0252 2.3658

Rotational constants (GHz): 1.261, 0.821, 0.552

Cc1cc(C(=O)O)c(Cl)o1, C6H5ClO3:

15
Cc1cc(C(=O)O)c(Cl)o1 C6H5ClO3
H 3.2349 0.8411 0.2746
H -3.5206 -2.0658 -0.2935
C 0.0243 0.3149 0.7962
H -0.2054 0.5775 1.8132
O 1.0401 0.1246 -1.1799
C -0.1225 -0.5488 -1.2512
H 2.4196 2.2993 -0.2900
O -2.5852 -0.8993 1.4066
C -2.0936 -1.0446 0.3148
C -0.8027 -0.4770 -0.0721
C 1.1228 0.6560 0.0893
Cl -0.4484 -1.2912 -2.7309
O -2.6883 -1.7491 -0.6660
C 2.3375 1.4477 0.3837
H 2.2874 1.8148 1.4051

Rotational constants (GHz): 1.519, 1.004, 0.607

Cc1cc(Cc2ccccc2)c(C)o1, C13H14O:

28
Cc1cc(Cc2ccccc2)c(C)o1 C13H14O
H -1.1664 -1.1686 -4.1155
C 1.1875 -0.2456 1.1969
C -1.7967 -0.3759 -3.7210
H -0.9342 -0.4107 1.4517
C -1.1678 0.2047 -2.5115
H 0.6988 -0.8132 -2.0762
C -1.1005 1.6243 -0.8276
H -1.0130 2.9572 0.8162
C 1.1073 0.9653 0.2935
H -2.6481 2.4629 0.3727
H -2.7766 -0.7929 -3.4912
C -1.6682 2.7315 -0.0217
C 2.5024 -1.8886 2.3959
C 0.1072 -1.9073 2.5854
H 0.9509 1.8569 0.9048
H 3.3261 -0.3653 1.1282
H -0.7991 -2.3389 2.9871
C 1.3447 -2.4465 2.9239
H 3.4682 -2.3036 2.6481
C -0.0249 -0.0532 -1.8348
C 2.4210 -0.7955 1.5383
C 0.0306 -0.8177 1.7266
H 1.4041 -3.2965 3.5886
C 0.0274 0.8755 -0.7354
O -1.8412 1.2290 -1.9095
H 2.0725 1.0975 -0.1993
H -1.9271 0.3811 -4.4937
H -1.7847 3.6343 -0.6205

Rotational constants (GHz): 1.360, 0.374, 0.347